Torsional profiles, calculated (isolated molecules, the rest relaxed at each angle, atoms numbered as in the SMILES, hydrogens last, ±0.004 eV)

FC[C@@H]1CCN1

F1-C2-C3-C4 angle (degrees): energy (eV)
0: 0.156
60: 0.081
120: 0.268
180: 0.000
240: 0.110
300: 0.026

Oc1cc(C(F)(F)F)ccn1

C3-C4-C5-F6 angle (degrees): energy (eV)
0: 0.000
60: 0.010
120: 0.000
180: 0.010
240: 0.000
300: 0.010

Cc1ccc(-c2ncccn2)cc1

C4-C5-C6-N7 angle (degrees): energy (eV)
0: 0.000
60: 0.185
120: 0.183
180: 0.000
240: 0.183
300: 0.185

C/C=C/c1ccc(C(F)(F)F)cc1

C6-C7-C8-F9 angle (degrees): energy (eV)
0: 0.000
60: 0.003
120: 0.000
180: 0.003
240: 0.000
300: 0.003